**Reaction thermochemistry (computed, gas phase, 298.15 K, from a machine-learned potential, ±0.6 kcal/mol)**

reaction: type, ΔH (kcal/mol), Gibbs energy of reaction (kcal/mol)
NC(Cl)CC(=O)C=CO + Cl -> NCCC(=O)C=CO + ClCl: reverse of the chlorination of a saturated carbon, 34.5, 33.7
NCCC(=O)C(Br)C(O)Br -> NCCC(=O)C=CO + BrBr: reverse of the addition of bromine to the C=C bond, 16.4, 5.3
OC=CC(CCF)=NO + O -> O=C(C=CO)CCF + NO: reverse of the oxime formation, 7.5, 6.0
O=C(CCF)C(Br)CO -> O=C(C=CO)CCF + Br: reverse of the addition of hydrogen bromide to the C=C bond, 1.5, -9.3
O=C(CCO)CCO -> O=C(C=CO)CCO + [H][H]: reverse of the hydrogenation of the C=C bond, 14.0, 5.9
COC(O)(C=CO)CCO -> O=C(C=CO)CCO + CO: reverse of the addition of methanol to the carbonyl group, -4.6, -16.7